Conformers, computed (gas phase, atoms numbered as in the SMILES, hydrogens last, ±0.1 kcal/mol)

C=C[C@H]1CC(=O)N(Br)C1:

conformer: shape, energy above the lowest (kcal/mol)
1: C1-C2-C3-C4 124°, 0.00
2: C1-C2-C3-C4 123°, 0.73
3: C1-C2-C3-C4 7°, 0.77
4: C1-C2-C3-C4 -105°, 1.47

C#CC[C@H](F)c1ccncc1:

1: C2-C3-C4-F5 -173°; C3-C4-C6-C7 -91°, 0.00
2: C2-C3-C4-F5 -64°; C3-C4-C6-C7 -79°, 0.61
3: C2-C3-C4-F5 66°; C3-C4-C6-C7 -75°, 0.70

CS(=O)(=O)C(=O)CC(=O)C(N)=O:

1: C1-S2-C5-O6 42°; S2-C5-C7-C8 57°; C5-C7-C8-O9 -153°; C7-C8-C10-N11 177°; C8-C10-N11-H18 4°, 0.00
2: C1-S2-C5-O6 -44°; S2-C5-C7-C8 -128°; C5-C7-C8-O9 -135°; C7-C8-C10-N11 176°; C8-C10-N11-H18 179°, 1.58
3: C1-S2-C5-O6 -12°; S2-C5-C7-C8 -163°; C5-C7-C8-O9 -118°; C7-C8-C10-N11 -179°; C8-C10-N11-H18 0°, 2.49

O=C(Cc1cc[nH]c1)[C@H]1CCON1[C@@H](O)[C@H]1CCSC1:

1: O1-C2-C3-C4 -126°; C2-C3-C4-C5 74°; O1-C2-C9-C10 -56°; O12-N13-C14-O15 64°; N13-C14-O15-H33 -48°, 0.00
2: O1-C2-C3-C4 17°; C2-C3-C4-C5 158°; O1-C2-C9-C10 11°; O12-N13-C14-O15 -60°; N13-C14-O15-H33 60°, 0.44
3: O1-C2-C3-C4 81°; C2-C3-C4-C5 114°; O1-C2-C9-C10 109°; O12-N13-C14-O15 168°; N13-C14-O15-H33 -50°, 1.34
4: O1-C2-C3-C4 12°; C2-C3-C4-C5 63°; O1-C2-C9-C10 111°; O12-N13-C14-O15 60°; N13-C14-O15-H33 -51°, 1.49

C[C@H]([C@@H]1CCCNC1)[C@@H](C(=O)c1cnc[nH]1)n1nncc1O:

1: C1-C2-C3-C4 69°; C1-C2-C9-C10 52°; C2-C9-C10-O11 -7°; C9-C10-C12-C13 0°; C2-C9-N17-N18 95°; C2 on C3 equatorial; hydrogen bond O22-H···N7 2.04 Å, 0.00
2: C1-C2-C3-C4 68°; C1-C2-C9-C10 173°; C2-C9-C10-O11 -132°; C9-C10-C12-C13 6°; C2-C9-N17-N18 -27°; C2 on C3 equatorial; hydrogen bond O22-H···O11 2.16 Å, 0.53
3: C1-C2-C3-C4 83°; C1-C2-C9-C10 -59°; C2-C9-C10-O11 -28°; C9-C10-C12-C13 -5°; C2-C9-N17-N18 -70°; C2 on C3 equatorial, 0.77
4: C1-C2-C3-C4 -54°; C1-C2-C9-C10 -67°; C2-C9-C10-O11 -14°; C9-C10-C12-C13 0°; C2-C9-N17-N18 105°; C2 on C3 equatorial, 1.14
5: C1-C2-C3-C4 -75°; C1-C2-C9-C10 177°; C2-C9-C10-O11 -112°; C9-C10-C12-C13 0°; C2-C9-N17-N18 -36°; C2 on C3 equatorial, 2.39

O=C1NC(=O)[C@@H](B(O)O)[C@H]1Cl:

1: C4-C6-B7-O8 169°; C6-B7-O8-H14 178°; C6-B7-O9-H15 1°; hydrogen bond O9-H···O5 1.98 Å, 0.00
2: C4-C6-B7-O8 -30°; C6-B7-O8-H14 8°; C6-B7-O9-H15 -16°; hydrogen bond O8-H···O5 1.96 Å, 2.68
3: C4-C6-B7-O8 42°; C6-B7-O8-H14 178°; C6-B7-O9-H15 -179°, 6.01